## Geometry, calculated (gas phase, Å, at the energy minimum)

### O=C(O)CCC(=O)c1ccc(Cl)cc1, C10H9ClO3

Rotational constants (GHz): 2.195, 0.220, 0.214

23
C10H9ClO3
O 1.9727 0.3937 2.5836
C 1.2328 1.3010 2.8616
O 1.0100 1.6995 4.1275
C 0.4871 2.1502 1.8695
C 0.4367 1.4885 0.5086
C -0.4301 0.2457 0.5312
O -1.0540 -0.0561 1.5283
C -0.5147 -0.5889 -0.7021
C -1.3034 -1.7407 -0.6702
C -1.4208 -2.5481 -1.7897
C -0.7415 -2.1946 -2.9513
Cl -0.8841 -3.1953 -4.3528
C 0.0483 -1.0549 -3.0076
C 0.1590 -0.2552 -1.8767
H 1.5361 1.1185 4.6909
H 1.0050 3.1087 1.8122
H -0.5098 2.3407 2.2601
H 0.0337 2.1770 -0.2374
H 1.4403 1.2121 0.1842
H -1.8188 -1.9877 0.2468
H -2.0274 -3.4409 -1.7730
H 0.5661 -0.8030 -3.9207
H 0.7767 0.6299 -1.9230

### C/C(O)=C/C(F)(F)F, C4H5F3O

Rotational constants (GHz): 3.812, 1.292, 1.166

13
C4H5F3O
C -1.7109 0.9550 -0.4392
C -0.5183 0.3312 0.1991
O -0.5342 0.5137 1.5353
C 0.4215 -0.3148 -0.5072
C 1.6406 -0.9675 0.0178
F 1.7677 -0.8569 1.3622
F 2.7572 -0.4490 -0.5088
F 1.6701 -2.2783 -0.2551
H -1.7245 2.0213 -0.2196
H -1.7015 0.8081 -1.5145
H -2.6173 0.5194 -0.0220
H 0.2425 0.1058 1.9289
H 0.3073 -0.3880 -1.5766

### COC(=O)CC(=O)/C=C(\O)C(=O)OC, C8H10O6

Rotational constants (GHz): 2.416, 0.239, 0.230

24
C8H10O6
C -0.7253 -4.9121 0.2233
O -0.6746 -3.6392 -0.4326
C -1.6414 -2.7914 -0.0618
O -2.5312 -3.0666 0.6979
C -1.4552 -1.4464 -0.7103
C -0.4958 -0.5904 0.0884
O 0.0202 -1.0194 1.1214
C -0.2222 0.7425 -0.4114
C 0.6193 1.5595 0.2680
O 1.2393 1.2381 1.3901
C 0.8906 2.9392 -0.2615
O 0.4007 3.3549 -1.2809
O 1.7178 3.6204 0.5218
C 2.0051 4.9468 0.0577
H -0.6036 -4.7807 1.2950
H 0.0957 -5.4857 -0.1899
H -1.6760 -5.3999 0.0269
H -2.4168 -0.9379 -0.7613
H -1.0642 -1.5534 -1.7221
H -0.6774 1.1061 -1.3181
H 0.9542 0.3147 1.5960
H 2.4641 4.9067 -0.9263
H 2.6872 5.3649 0.7873
H 1.0895 5.5292 0.0025

### COC(=O)c1cnc(NC(=O)c2c[nH]cn2)cn1, C10H9N5O3

Rotational constants (GHz): 1.905, 0.146, 0.136

27
C10H9N5O3
C -3.7998 1.5806 -4.5944
O -3.0825 1.2988 -3.3882
C -1.8968 0.7264 -3.5833
O -1.4420 0.4589 -4.6708
C -1.1702 0.4418 -2.3134
C 0.0819 -0.1563 -2.3853
N 0.7880 -0.4382 -1.2934
C 0.2331 -0.1177 -0.1261
N 1.0142 -0.4354 0.9717
C 0.7358 -0.2348 2.2979
O -0.2817 0.2737 2.7312
C 1.8208 -0.7092 3.1749
C 1.8504 -0.6527 4.5412
N 3.0495 -1.2092 4.8902
C 3.6869 -1.5730 3.7425
N 2.9726 -1.2858 2.6852
C -1.0352 0.4880 -0.0447
N -1.7264 0.7625 -1.1415
H -3.2269 2.2548 -5.2254
H -4.7264 2.0434 -4.2768
H -3.9943 0.6612 -5.1406
H 0.5141 -0.4080 -3.3429
H 1.9031 -0.8706 0.7619
H 1.1412 -0.2764 5.2538
H 3.3995 -1.3246 5.8237
H 4.6572 -2.0369 3.7423
H -1.4659 0.7387 0.9104